Computed reaction enthalpies from bond strengths (isolated molecules, 298.15 K, bond dissociation enthalpies in kcal/mol, ±0.5 kcal/mol):

NC(=O)C1CCOC1=O + N → NC(=O)C1CC(N)OC1=O + [H][H]
Broken: C-H in NC(=O)C1CCOC1=O 97.8, N-H in N 107.2
Formed: C-N in NC(=O)C1CC(N)OC1=O 92.9, H-H in [H][H] 104.1
ΔH = 205.0 - 197.0 = 8.0 kcal/mol

C=Cc1csc(SC)n1 + F → CF + C=Cc1csc(S)n1
Broken: C-S in C=Cc1csc(SC)n1 67.9, F-H in F 136.3
Formed: C-F in CF 110.3, S-H in C=Cc1csc(S)n1 79.2
ΔH = 204.2 - 189.5 = 14.7 kcal/mol

Cc1coc(N)n1 + O → Nc1nc(CO)co1 + [H][H]
Broken: C-H in Cc1coc(N)n1 89.9, O-H in O 118.6
Formed: C-O in Nc1nc(CO)co1 81.8, H-H in [H][H] 104.1
ΔH = 208.5 - 185.9 = 22.6 kcal/mol

CC(C)(C)c1ncco1 + [H][H] → CC(C)c1ncco1 + C
Broken: C-C in CC(C)(C)c1ncco1 74.9, H-H in [H][H] 104.1
Formed: C-H in CC(C)c1ncco1 84.3, C-H in C 104.7
ΔH = 179.0 - 189.0 = -10.0 kcal/mol